Geometry and vibrations (computed, isolated molecules, Å, at the energy minimum):

Clc1cccc(OCCc2ccccc2)c1, C14H13ClO

Frequencies (harmonic, cm-1): 21, 28, 39, 70, 124, 148, 189, 225, 242, 244, 347, 350, 411, 413, 451, 464, 508, 577, 584, 615, 629, 694, 700, 712, 766, 790, 815, 832, 860, 862, 896, 916, 930, 987, 988, 1006, 1011, 1019, 1045, 1050, 1074, 1090, 1101, 1112, 1128, 1173, 1175, 1199, 1224, 1231, 1283, 1295, 1316, 1326, 1336, 1350, 1363, 1424, 1461, 1488, 1500, 1516, 1529, 1534, 1626, 1633, 1647, 1656, 3010, 3057, 3057, 3111, 3169, 3169, 3187, 3194, 3197, 3209, 3213, 3223, 3233
Zero-point energy: 612.3 kJ/mol
Entropy at 298.15 K (vibrations below 60 cm^-1 counted as 60): 498.1 J/(mol K)
Rotational constants (GHz): 0.955, 0.178, 0.159

29
C14H13ClO
Cl 4.7655 1.7355 -0.4712
C 3.7178 1.5007 0.8896
C 4.1700 1.8168 2.1575
C 3.3061 1.6136 3.2329
C 2.0323 1.1101 3.0394
C 1.5972 0.8003 1.7485
O 0.3339 0.3144 1.6492
C -0.1393 -0.0138 0.3515
C -1.5574 -0.5297 0.4994
C -2.1251 -0.8958 -0.8441
C -1.9489 -2.1776 -1.3645
C -2.4328 -2.5058 -2.6261
C -3.0998 -1.5516 -3.3863
C -3.2799 -0.2698 -2.8780
C -2.7940 0.0536 -1.6160
C 2.4412 0.9944 0.6587
H 5.1654 2.2085 2.2987
H 3.6378 1.8539 4.2329
H 1.3568 0.9483 3.8662
H -0.1215 0.8715 -0.2908
H 0.4992 -0.7790 -0.0993
H -1.5482 -1.3963 1.1604
H -2.1636 0.2421 0.9739
H -1.4354 -2.9253 -0.7730
H -2.2929 -3.5056 -3.0122
H -3.4806 -1.8063 -4.3650
H -3.8015 0.4760 -3.4611
H -2.9411 1.0510 -1.2210
H 2.1389 0.7660 -0.3502

C#CCC=C=Cc1ccc([N+](=O)[O-])cc1, C12H9NO2

Frequencies (harmonic, cm-1): 22, 27, 57, 59, 92, 128, 171, 222, 231, 318, 320, 334, 355, 418, 459, 489, 526, 557, 561, 638, 651, 660, 681, 695, 742, 784, 821, 849, 872, 875, 895, 921, 957, 986, 1000, 1031, 1034, 1119, 1130, 1136, 1198, 1219, 1224, 1290, 1317, 1340, 1351, 1385, 1424, 1475, 1476, 1536, 1582, 1646, 1652, 2016, 2178, 3049, 3101, 3152, 3154, 3189, 3190, 3235, 3236, 3463
Zero-point energy: 465.9 kJ/mol
Entropy at 298.15 K (vibrations below 60 cm^-1 counted as 60): 495.6 J/(mol K)
Rotational constants (GHz): 1.307, 0.243, 0.208

24
C12H9NO2
C 2.1649 3.3433 2.7910
C 2.5965 2.2806 2.4222
C 3.0859 0.9729 1.9854
C 2.0525 -0.1054 2.2214
C 1.5479 -0.8321 1.2621
C 1.0242 -1.5292 0.2792
C -0.1708 -1.1234 -0.4738
C -0.8173 0.0936 -0.2278
C -1.9412 0.4547 -0.9497
C -2.4153 -0.4139 -1.9243
N -3.6047 -0.0360 -2.6932
O -4.0058 -0.8213 -3.5402
O -4.1240 1.0417 -2.4415
C -1.7995 -1.6239 -2.1962
C -0.6732 -1.9711 -1.4638
H 1.7949 4.2850 3.1123
H 3.9970 0.7316 2.5357
H 3.3431 1.0089 0.9278
H 1.7176 -0.2540 3.2417
H 1.4876 -2.4676 -0.0039
H -0.4304 0.7569 0.5339
H -2.4517 1.3883 -0.7745
H -2.2003 -2.2677 -2.9628
H -0.1776 -2.9119 -1.6610

C=Cc1nc(C[Si](C)(C)CS(C)(=O)=O)c(CC)c(C(=O)O)c1F, C15H22FNO4SSi

Frequencies (harmonic, cm-1): 11, 20, 31, 38, 52, 61, 76, 84, 85, 109, 120, 143, 148, 153, 162, 166, 171, 188, 196, 212, 215, 217, 225, 242, 276, 292, 297, 313, 339, 350, 365, 408, 422, 442, 486, 489, 519, 534, 562, 592, 607, 642, 654, 666, 675, 689, 696, 703, 722, 739, 749, 769, 782, 791, 799, 809, 823, 846, 858, 874, 895, 912, 956, 968, 976, 981, 1020, 1059, 1086, 1095, 1105, 1123, 1143, 1147, 1173, 1178, 1208, 1245, 1274, 1284, 1291, 1303, 1327, 1335, 1352, 1357, 1360, 1392, 1410, 1420, 1430, 1455, 1458, 1462, 1463, 1464, 1464, 1467, 1474, 1477, 1499, 1508, 1519, 1604, 1629, 1681, 1806, 3027, 3031, 3042, 3050, 3053, 3061, 3064, 3103, 3110, 3115, 3117, 3120, 3121, 3130, 3133, 3147, 3160, 3167, 3175, 3199, 3258, 3758
Zero-point energy: 927.6 kJ/mol
Entropy at 298.15 K (vibrations below 60 cm^-1 counted as 60): 736.1 J/(mol K)
Rotational constants (GHz): 0.374, 0.132, 0.107

45
C15H22FNO4SSi
C 1.7618 2.3216 -3.7058
C 2.1388 1.0413 -3.6571
C 1.9602 0.1975 -2.4706
N 1.3101 0.6857 -1.4081
C 1.1331 -0.0597 -0.3156
C 0.3513 0.6031 0.7776
Si -1.3496 1.1371 0.1622
C -1.9922 -0.0243 -1.1472
C -1.3401 2.8936 -0.4384
C -2.6067 1.0165 1.6019
S -1.9042 1.4634 3.1487
C -3.2794 1.7237 4.2286
O -1.2369 2.7258 2.9838
O -1.1685 0.3365 3.6525
C 1.6033 -1.3846 -0.2117
C 1.3926 -2.2043 1.0336
C -0.0014 -2.8276 1.0960
C 2.2746 -1.9040 -1.3210
C 2.7715 -3.3124 -1.3335
O 2.0839 -4.2765 -1.1220
O 4.0850 -3.3843 -1.5954
C 2.4469 -1.1017 -2.4375
F 3.0648 -1.6014 -3.5180
H 1.3042 2.7944 -2.8490
H 1.9129 2.9079 -4.5996
H 2.6071 0.5745 -4.5120
H 0.2464 -0.0257 1.6574
H 0.8675 1.5116 1.0974
H -1.3921 0.0627 -2.0537
H -1.9579 -1.0644 -0.8195
H -3.0254 0.2158 -1.4035
H -2.3200 3.1917 -0.8149
H -0.6163 2.9980 -1.2467
H -1.0597 3.5672 0.3713
H -3.4238 1.7112 1.3958
H -3.0075 0.0078 1.7043
H -2.8525 1.9872 5.1936
H -3.8510 0.8034 4.3068
H -3.8850 2.5403 3.8462
H 2.1364 -2.9978 1.0790
H 1.5553 -1.5730 1.9070
H -0.1088 -3.4286 1.9975
H -0.7734 -2.0584 1.1148
H -0.1664 -3.4670 0.2307
H 4.3110 -4.3240 -1.6060

NC[C@@H]1C(=O)OC[C@@H]1[C@@H]1CO1, C7H11NO3

Frequencies (harmonic, cm-1): 66, 77, 128, 148, 166, 221, 257, 320, 330, 366, 387, 490, 541, 654, 730, 752, 785, 847, 873, 887, 938, 956, 993, 1017, 1024, 1074, 1085, 1109, 1149, 1161, 1172, 1180, 1195, 1211, 1238, 1273, 1279, 1294, 1323, 1333, 1370, 1404, 1439, 1472, 1515, 1529, 1537, 1660, 1837, 2989, 3040, 3066, 3069, 3094, 3112, 3119, 3142, 3209, 3502, 3591
Zero-point energy: 482.8 kJ/mol
Entropy at 298.15 K (vibrations below 60 cm^-1 counted as 60): 418.7 J/(mol K)
Rotational constants (GHz): 1.609, 0.911, 0.659

22
C7H11NO3
N -0.1608 -2.8639 0.6974
C -0.5668 -1.4756 0.5188
C 0.4642 -0.7569 -0.3345
C 1.7745 -0.5203 0.3955
O 2.2686 -1.1854 1.2615
O 2.3498 0.6154 -0.0624
C 1.5216 1.2095 -1.0798
C 0.1220 0.6451 -0.8392
C -0.6044 1.4715 0.1846
C -2.0476 1.6775 0.1193
O -1.1410 2.7005 -0.3080
H 0.7026 -2.8876 1.2263
H -0.8555 -3.3650 1.2338
H -1.5238 -1.4591 -0.0049
H -0.7007 -0.9291 1.4600
H 0.7007 -1.3997 -1.1882
H 1.5772 2.2879 -0.9627
H 1.9118 0.9248 -2.0567
H -0.4630 0.6323 -1.7577
H -0.1209 1.5651 1.1534
H -2.5984 1.9045 1.0224
H -2.6101 1.2085 -0.6787

NC[C@@H]1C(=O)OC[C@@H]1[C@H]1CO1, C7H11NO3

Frequencies (harmonic, cm-1): 68, 98, 140, 159, 168, 198, 267, 288, 323, 348, 411, 501, 584, 599, 721, 736, 819, 846, 875, 886, 930, 947, 976, 1010, 1037, 1075, 1084, 1104, 1144, 1158, 1165, 1176, 1189, 1224, 1240, 1264, 1289, 1305, 1313, 1343, 1367, 1401, 1433, 1471, 1515, 1528, 1536, 1671, 1849, 3004, 3042, 3061, 3095, 3105, 3114, 3122, 3126, 3212, 3506, 3592
Zero-point energy: 483.1 kJ/mol
Entropy at 298.15 K (vibrations below 60 cm^-1 counted as 60): 415.9 J/(mol K)
Rotational constants (GHz): 1.498, 1.015, 0.706

22
C7H11NO3
N -2.1754 -1.0155 -0.8908
C -1.3094 -1.3550 0.2337
C 0.1429 -1.1691 -0.1648
C 1.1133 -1.6051 0.9162
O 0.9766 -2.4711 1.7288
O 2.2351 -0.8387 0.8534
C 2.1213 0.1048 -0.2238
C 0.6219 0.2507 -0.4843
C 0.0312 1.2870 0.4310
C -0.1896 2.6568 -0.0277
O -1.2847 1.7423 0.1027
H -2.2631 -0.0088 -0.9542
H -3.1049 -1.3781 -0.7322
H -1.5180 -0.7746 1.1390
H -1.4498 -2.4035 0.4902
H 0.3384 -1.8019 -1.0360
H 2.6016 1.0256 0.0978
H 2.6429 -0.2912 -1.0952
H 0.4144 0.5315 -1.5159
H 0.1838 1.1289 1.4950
H -0.1931 3.4696 0.6855
H 0.0647 2.9154 -1.0482

NC[C@@H]1C(=O)OC[C@H]1[C@@H]1CO1, C7H11NO3

Frequencies (harmonic, cm-1): 69, 94, 110, 152, 171, 200, 245, 271, 308, 403, 478, 538, 577, 614, 661, 732, 802, 832, 878, 891, 915, 972, 986, 989, 1043, 1078, 1091, 1118, 1125, 1161, 1171, 1181, 1197, 1208, 1237, 1266, 1295, 1324, 1350, 1358, 1386, 1422, 1436, 1449, 1503, 1531, 1538, 1664, 1836, 3023, 3043, 3061, 3070, 3088, 3119, 3123, 3137, 3214, 3507, 3596
Zero-point energy: 483.5 kJ/mol
Entropy at 298.15 K (vibrations below 60 cm^-1 counted as 60): 417.7 J/(mol K)
Rotational constants (GHz): 1.685, 0.912, 0.709

22
C7H11NO3
N -1.0579 -1.3234 -1.8758
C -1.1327 0.0536 -1.3953
C 0.1302 0.4029 -0.6196
C 1.3584 0.1525 -1.4779
O 1.4638 0.3285 -2.6586
O 2.3614 -0.3466 -0.7261
C 1.9457 -0.4535 0.6443
C 0.4142 -0.4274 0.6242
C -0.1264 0.1029 1.9213
C -1.2227 1.0642 2.0195
O 0.1342 1.4825 2.1949
H -0.4451 -1.3654 -2.6809
H -1.9666 -1.6392 -2.1833
H -1.9943 0.1371 -0.7332
H -1.2553 0.7868 -2.1968
H 0.1376 1.4676 -0.3650
H 2.3648 -1.3729 1.0425
H 2.3416 0.4013 1.1937
H 0.0308 -1.4359 0.4568
H 0.0407 -0.5397 2.7807
H -1.8272 1.0919 2.9162
H -1.6952 1.4323 1.1184